Geometry and vibrations (computed, gas phase, Å, at the energy minimum)

CP(C)C[C@H](CN)Oc1ccccc1, C11H18NOP:

Harmonic vibrations (cm^-1): 30, 42, 61, 77, 94, 153, 167, 199, 204, 211, 240, 251, 267, 280, 300, 349, 403, 423, 488, 506, 523, 610, 622, 686, 707, 729, 765, 769, 774, 792, 832, 842, 864, 890, 907, 912, 925, 966, 982, 998, 1011, 1022, 1047, 1064, 1084, 1104, 1125, 1170, 1178, 1200, 1233, 1250, 1274, 1317, 1330, 1332, 1342, 1363, 1382, 1403, 1410, 1461, 1468, 1470, 1477, 1480, 1490, 1491, 1533, 1635, 1651, 1668, 2994, 3017, 3022, 3026, 3051, 3082, 3104, 3111, 3113, 3124, 3127, 3182, 3189, 3201, 3205, 3212, 3502, 3587
Zero-point energy: 718.7 kJ/mol
Entropy at 298.15 K (vibrations below 60 cm^-1 counted as 60): 522.5 J/(mol K)
Rotational constants (GHz): 0.843, 0.368, 0.280

32
CP(C)C[C@H](CN)Oc1ccccc1 C11H18NOP
H -2.604 1.144 -0.864
N -2.123 2.727 0.390
C 1.282 1.130 -1.045
H -2.347 -2.278 3.080
H 5.127 0.959 -1.458
H -1.979 -3.546 0.151
H -1.835 -1.123 -0.629
O -0.073 1.265 -0.987
H -2.763 0.802 0.849
H 1.289 2.346 -2.801
H -0.088 -1.199 -0.820
C -0.884 -0.883 -0.143
C -0.774 0.626 0.080
H 3.751 2.246 -3.074
H -1.764 2.900 1.320
H -3.115 -1.700 1.589
H -1.492 3.187 -0.254
C -2.258 -1.575 2.253
C 4.054 1.007 -1.344
H 1.588 -0.135 0.684
H -1.079 -4.269 1.499
C 2.044 0.399 -0.137
C 3.280 1.729 -2.251
H 4.015 -0.220 0.413
P -0.663 -1.882 1.394
C 1.904 1.790 -2.107
H -0.232 -3.834 0.016
C 3.429 0.348 -0.296
C -1.032 -3.537 0.693
H -0.248 0.844 1.018
C -2.137 1.302 0.110
H -2.274 -0.570 2.674

CSc1cccc(/C=C\CBr)c1, C10H11BrS:

Harmonic vibrations (cm^-1): 29, 51, 55, 104, 118, 180, 209, 244, 261, 310, 354, 400, 427, 457, 466, 543, 625, 666, 690, 718, 750, 774, 813, 885, 904, 910, 931, 971, 990, 992, 996, 1012, 1042, 1108, 1129, 1166, 1190, 1226, 1240, 1270, 1304, 1347, 1364, 1435, 1451, 1477, 1488, 1493, 1513, 1614, 1634, 1686, 3047, 3111, 3138, 3149, 3152, 3173, 3177, 3185, 3187, 3202, 3206
Zero-point energy: 477.0 kJ/mol
Entropy at 298.15 K (vibrations below 60 cm^-1 counted as 60): 471.7 J/(mol K)
Rotational constants (GHz): 0.816, 0.383, 0.268

23
CSc1cccc(/C=C\CBr)c1 C10H11BrS
H -0.607 -1.111 -3.564
C -0.003 0.607 1.654
C -1.189 -0.372 -0.222
H -2.813 -0.978 2.694
H 3.164 2.515 1.375
C 1.069 -1.222 -2.167
H -0.897 0.290 3.585
H 2.685 1.081 0.450
C -0.980 0.107 2.522
C -0.114 0.368 0.286
C -1.323 -0.639 -1.663
H 1.474 -2.074 -2.702
H -2.331 -0.581 -2.057
C 2.319 1.964 0.969
H 1.776 2.604 0.276
H 1.230 -1.331 -1.101
H -3.014 -1.394 0.262
H 0.609 0.779 -0.403
Br 2.216 0.277 -2.724
C -2.057 -0.605 2.018
C -0.348 -0.971 -2.522
S 1.307 1.524 2.385
C -2.171 -0.839 0.651

C=C/C=C(/CC(=O)O)C(=O)F, C7H7FO3:

Harmonic vibrations (cm^-1): 32, 45, 77, 101, 133, 178, 242, 278, 351, 370, 381, 436, 516, 595, 613, 647, 660, 709, 783, 808, 887, 929, 948, 962, 1001, 1038, 1103, 1166, 1178, 1221, 1258, 1315, 1321, 1382, 1416, 1456, 1468, 1640, 1690, 1823, 1864, 3069, 3116, 3141, 3148, 3226, 3250, 3770
Zero-point energy: 345.4 kJ/mol
Entropy at 298.15 K (vibrations below 60 cm^-1 counted as 60): 437.9 J/(mol K)
Rotational constants (GHz): 1.751, 0.695, 0.559

18
C=C/C=C(/CC(=O)O)C(=O)F C7H7FO3
C 0.312 0.520 0.940
H -0.874 -2.238 -0.228
C 0.208 -0.381 -0.057
C 1.329 -0.641 -0.982
C 1.381 2.200 2.325
H 0.475 2.304 2.908
C -1.696 -0.857 -1.600
H -3.114 -1.400 -2.682
H -1.777 -0.933 0.510
C -1.052 -1.164 -0.270
H 2.224 2.816 2.599
C 1.451 1.342 1.297
H 2.354 1.253 0.714
O 2.345 -0.050 -1.133
H -0.562 0.646 1.572
F 1.089 -1.754 -1.719
O -1.338 -0.006 -2.368
O -2.753 -1.658 -1.825

C=C/C=C(\CC(=O)O)C(=O)F, C7H7FO3:

Harmonic vibrations (cm^-1): 31, 37, 77, 92, 137, 165, 210, 292, 349, 376, 408, 443, 508, 567, 634, 645, 676, 694, 765, 823, 897, 942, 947, 961, 1004, 1015, 1068, 1165, 1187, 1233, 1292, 1303, 1332, 1386, 1419, 1462, 1468, 1644, 1699, 1824, 1850, 3082, 3131, 3153, 3183, 3192, 3251, 3769
Zero-point energy: 345.6 kJ/mol
Entropy at 298.15 K (vibrations below 60 cm^-1 counted as 60): 439.8 J/(mol K)
Rotational constants (GHz): 1.239, 0.849, 0.564

18
C=C/C=C(\CC(=O)O)C(=O)F C7H7FO3
O 2.597 -1.234 1.820
C 0.044 -0.412 -0.676
F -1.154 -1.830 -2.136
C -0.992 0.447 -0.706
O 0.449 -1.867 1.693
H -2.239 3.410 0.478
H 2.177 -0.418 -0.508
C -2.166 2.486 -0.076
H 1.393 0.759 0.524
H -0.283 1.980 0.685
C 0.002 -1.653 -1.466
C 1.301 -0.246 0.117
C -1.093 1.691 0.029
O 0.872 -2.457 -1.556
H 2.559 -1.858 2.556
H -1.837 0.196 -1.334
C 1.365 -1.213 1.276
H -2.995 2.220 -0.719

O=C(CCF)/N=C/CF, C5H7F2NO:

Harmonic vibrations (cm^-1): 24, 38, 102, 111, 131, 175, 268, 324, 388, 426, 520, 622, 657, 834, 888, 893, 1012, 1051, 1071, 1087, 1108, 1144, 1180, 1236, 1264, 1289, 1358, 1399, 1419, 1435, 1452, 1500, 1514, 1720, 1777, 3055, 3059, 3078, 3079, 3111, 3136, 3140
Zero-point energy: 317.5 kJ/mol
Entropy at 298.15 K (vibrations below 60 cm^-1 counted as 60): 413.0 J/(mol K)
Rotational constants (GHz): 3.449, 0.645, 0.608

16
O=C(CCF)/N=C/CF C5H7F2NO
C 1.096 -1.882 2.257
N -0.031 -0.980 0.337
H 0.257 0.155 2.047
C 0.397 -0.789 1.517
F 0.010 2.754 -1.237
C -0.713 1.850 -2.002
H 0.786 0.343 -1.685
H -1.769 2.013 -1.798
H -0.495 2.056 -3.049
H 1.557 -2.582 1.564
O -1.750 0.549 0.282
C -0.777 0.072 -0.246
F 2.072 -1.335 3.068
C -0.296 0.453 -1.626
H 0.384 -2.408 2.894
H -0.727 -0.268 -2.325

O[C@]12CC[C@H]1[C@H]1CC[C@H]1CS2, C9H14OS:

Harmonic vibrations (cm^-1): 107, 137, 195, 234, 270, 284, 304, 330, 356, 417, 486, 496, 591, 601, 648, 673, 727, 762, 774, 830, 862, 894, 932, 945, 960, 974, 994, 1030, 1034, 1077, 1087, 1107, 1131, 1160, 1188, 1197, 1205, 1224, 1251, 1254, 1266, 1269, 1277, 1284, 1291, 1300, 1348, 1364, 1378, 1398, 1463, 1480, 1486, 1503, 1507, 3038, 3044, 3053, 3063, 3066, 3068, 3079, 3084, 3103, 3114, 3128, 3129, 3146, 3810
Zero-point energy: 569.8 kJ/mol
Entropy at 298.15 K (vibrations below 60 cm^-1 counted as 60): 398.0 J/(mol K)
Rotational constants (GHz): 1.473, 0.993, 0.794

25
O[C@]12CC[C@H]1[C@H]1CC[C@H]1CS2 C9H14OS
H 1.365 -2.811 0.622
C 1.071 -1.780 0.810
C 0.610 2.462 -0.033
C -0.880 -1.502 -0.043
H 1.541 0.568 -1.411
H -0.731 -2.545 1.956
C -0.356 -1.692 1.395
O -0.577 1.658 -2.140
C -0.266 1.441 -0.788
C 1.353 1.264 0.600
H 0.114 3.173 0.623
H -0.494 -0.785 1.982
H -2.937 -0.905 0.208
H 1.870 -1.277 1.351
C 0.849 0.398 -0.582
H 0.901 0.977 1.547
H -2.277 -0.570 -1.394
S -1.736 1.116 0.211
H 1.237 2.986 -0.752
H 0.873 -1.576 -1.411
C 0.556 -1.098 -0.486
H -1.105 -2.478 -0.480
H 2.430 1.351 0.719
H -1.365 2.207 -2.174
C -2.045 -0.580 -0.329